Calculated enthalpies of isomers of C6H12O2 (isolated molecules, 298.15 K, ±0.18 kcal/mol)

isomer: ΔH relative to the lowest isomer listed (kcal/mol)
COC[C@H]1C[C@H]1OC: 0.0
COC[C@H]1C[C@@H]1OC: 0.0